# Enthalpies of isomers of C7H6ClF3O, calculated (gas phase, 298.15 K, ±0.02 eV)

isomer,enthalpy above the lowest of these (eV)
CCc1oc(Cl)cc1C(F)(F)F,0.000
FC(F)(F)O[C@@H]1C=C[C@@H](Cl)C=C1,0.289
C=C/C=C(\CCl)C(=O)C(F)(F)F,0.739
FC(F)(F)O/C=C/C=C/C=C\Cl,0.884